Calculated conformers (isolated molecules, atoms numbered as in the SMILES, hydrogens last, from a machine-learned potential, ±0.4 kJ/mol)

**CCO[C@@H]1CCNC1**

conformer: shape | relative energy (kJ/mol)
- 1: C1-C2-O3-C4 -178°; C2-O3-C4-C5 -166° | 0.00
- 2: C1-C2-O3-C4 -179°; C2-O3-C4-C5 -79° | 0.04
- 3: C1-C2-O3-C4 180°; C2-O3-C4-C5 -173° | 3.98
- 4: C1-C2-O3-C4 85°; C2-O3-C4-C5 -164° | 5.04
- 5: C1-C2-O3-C4 -69°; C2-O3-C4-C5 -144° | 8.39

**CCO[C@@H]1CCN[C@@H]1CCc1ccc(F)o1**

- 1: C1-C2-O3-C4 179°; C2-O3-C4-C5 -81°; N7-C8-C9-C10 64°; C8-C9-C10-C11 179°; C9-C10-C11-C12 117° | 0.00
- 2: C1-C2-O3-C4 177°; C2-O3-C4-C5 -174°; N7-C8-C9-C10 69°; C8-C9-C10-C11 64°; C9-C10-C11-C12 -120° | 1.46
- 3: C1-C2-O3-C4 -177°; C2-O3-C4-C5 -82°; N7-C8-C9-C10 163°; C8-C9-C10-C11 62°; C9-C10-C11-C12 72° | 1.62
- 4: C1-C2-O3-C4 -81°; C2-O3-C4-C5 -80°; N7-C8-C9-C10 63°; C8-C9-C10-C11 62°; C9-C10-C11-C12 -109° | 1.86
- 5: C1-C2-O3-C4 -180°; C2-O3-C4-C5 -147°; N7-C8-C9-C10 62°; C8-C9-C10-C11 -179°; C9-C10-C11-C12 118° | 3.81